## Calculated electron affinities of radicals (isolated molecules, 298.15 K, machine-learned potential, ±0.02 eV)

radical                                anion                                electron affinity (eV)
NCC(C[O])CO                            NCC(C[O-])CO                         2.539
[C]#CCC=CCC(=O)O                       [C-]#CCC=CCC(=O)O                    3.769
C#CCC=C[CH]C(=O)O                      C#CCC=C[CH-]C(=O)O                   1.903
C#CCC=CCC([O])=O                       C#CCC=CCC(=O)[O-]                    3.542
CN(C)c1ccc2c(c1)[N]C([N+](=O)[O-])=N2  CN(C)c1ccc2nc([N+](=O)[O-])[n-]c2c1  3.317